**Calculated tautomeric equilibria (isolated molecules, 298.15 K, from a machine-learned potential, ±3 kJ/mol)**

tautomer A: tautomer B | ΔH (A to B) (kJ/mol) | ΔG (A to B) (kJ/mol)
- CC(C)(C)C1CC(N)=C(O)O1: CC(C)(C)C1CC(N)C(=O)O1 | -97 | -98
- CC(C)(C)C1C=C(N)C(O)O1: CC(C)(C)C1CC(N)C(=O)O1 | -80 | -80
- CC(C)(C)C1CC(=N)C(O)O1: CC(C)(C)C1CC(N)C(=O)O1 | -87 | -87
- CC(O)=NC=C(O)Nc1cccc(C=O)c1: CC(=O)NCC(=O)Nc1cccc(C=O)c1 | -134 | -134
- CC(=O)NCC(O)=Nc1cccc(C=O)c1: CC(=O)NCC(=O)Nc1cccc(C=O)c1 | -50 | -52
- C=C(O)NC=C(O)Nc1cccc(C=O)c1: CC(=O)NCC(=O)Nc1cccc(C=O)c1 | -206 | -205
- CC(=O)NC=C(O)Nc1cccc(C=O)c1: CC(=O)NCC(=O)Nc1cccc(C=O)c1 | -93 | -95
- C=CCC1CCC=CC1=[N+]([O-])O: C=CCC1CCC=CC1[N+](=O)[O-] | -21 | -22
- C#Cc1cc(O)[nH]c(=O)n1: C#Cc1cc(=O)[nH]c(=O)[nH]1 | -87 | -87
- C#Cc1cc(=O)[nH]c(O)n1: C#Cc1cc(=O)[nH]c(=O)[nH]1 | -43 | -44
- C#Cc1cc(=O)nc(O)[nH]1: C#Cc1cc(=O)[nH]c(=O)[nH]1 | -71 | -71
- C#Cc1cc(O)nc(=O)[nH]1: C#Cc1cc(=O)[nH]c(=O)[nH]1 | -46 | -47
- CN(CNO)C1C=C(C(=O)N=c2nncc[nH]2)N=CC1=O: CN(CNO)c1cc(C(=O)Nc2nccnn2)ncc1O | -207 | -205
- CN(CNO)C1=CC(C(O)=Nc2nccnn2)N=CC1=O: CN(CNO)c1cc(C(=O)Nc2nccnn2)ncc1O | -143 | -144
- CN(CNO)C1=CC(C(=O)Nc2nccnn2)N=CC1=O: CN(CNO)c1cc(C(=O)Nc2nccnn2)ncc1O | -112 | -110
- CN(CNO)c1cc(C(=O)N=c2nncc[nH]2)ncc1O: CN(CNO)c1cc(C(=O)Nc2nccnn2)ncc1O | -83 | -87
- C=C(O)OCOc1cccc(OC)c1: COc1cccc(OCOC(C)=O)c1 | -110 | -112